## Conformers of C=Cc1cc(Br)cc(C[C@H]2C[C@H]3CCCNC[C@H]3C2)c1 (calculated, isolated molecules, atoms numbered as in the SMILES, hydrogens last, machine-learned potential, ±0.4 kJ/mol)

conformer: shape | energy above the lowest (kJ/mol)
1: C1-C2-C3-C4 8°; C7-C8-C9-C10 102°; C8-C9-C10-C11 -179° | 0.00
2: C1-C2-C3-C4 169°; C7-C8-C9-C10 -82°; C8-C9-C10-C11 -179° | 0.21
3: C1-C2-C3-C4 -169°; C7-C8-C9-C10 99°; C8-C9-C10-C11 180° | 0.26
4: C1-C2-C3-C4 -3°; C7-C8-C9-C10 78°; C8-C9-C10-C11 63° | 3.94
5: C1-C2-C3-C4 -168°; C7-C8-C9-C10 99°; C8-C9-C10-C11 -178° | 4.50